# Reaction thermochemistry (computed, isolated molecules, 298.15 K, ±0.03 eV)

reaction: ΔH (eV)
- O=C(O)Cc1ccc(S)o1 + nitric acid (O[N+](=O)[O-]) → O=C(O)Cc1oc(S)cc1[N+](=O)[O-] + water (O): -1.216
- O=C(O)Cc1ccc(S)o1 + chlorine (ClCl) → O=C(O)Cc1oc(S)cc1Cl + hydrogen chloride (Cl): -1.158
- O=C(O)Cc1ccc(S)o1 + methane (C) → acetic acid (CC(=O)O) + Cc1ccc(S)o1: -0.015
- O=C(O)Cc1ccc(S)o1 + chlorine (ClCl) → O=C(O)Cc1cc(Cl)c(S)o1 + hydrogen chloride (Cl): -1.096
- O=C(O)Cc1ccc(S)o1 + chlorine (ClCl) → O=C(O)C(Cl)c1ccc(S)o1 + hydrogen chloride (Cl): -0.987
- O=C(O)Cc1ccc(S)o1 → Cc1ccc(S)o1 + carbon dioxide (O=C=O): -0.409
- O=C(O)Cc1ccc(S)o1 + methylamine (CN) → CNC(=O)Cc1ccc(S)o1 + water (O): -0.370
- O=C(O)Cc1ccc(S)o1 + methanol (CO) → COC(=O)Cc1ccc(S)o1 + water (O): -0.202
- COCCCC(F)(F)F + chlorine (ClCl) → COCC(Cl)CC(F)(F)F + hydrogen chloride (Cl): -1.191
- COCCCC(F)(F)F + methane (C) → CCC(F)(F)F + CCOC: 0.113
- COCCCC(F)(F)F + methane (C) → CCCC(F)(F)F + dimethyl ether (COC): 0.257
- COCCCC(F)(F)F + chlorine (ClCl) → COC(Cl)CCC(F)(F)F + hydrogen chloride (Cl): -1.490